Effects of one substituent (calculated, gas phase, 298.15 K, ±0.5 kcal/mol)

Bond dissociation enthalpy

substituent,molecule,product,bond dissociation enthalpy (kcal/mol)
carbamoyl,C=CC(CN)CC(N)=O,C=C[C](CN)CC(N)=O + [H],82.5
methylsulfonyl,C=CC(CN)CS(C)(=O)=O,C=C[C](CN)CS(C)(=O)=O + [H],83.7
allyl,C=CCCC(C=C)CN,C=CCC[C](C=C)CN + [H],84.2
H,C=CC(C)CN,C=C[C](C)CN + [H],84.8
4-nitrophenyl,C=CC(CN)Cc1ccc([N+](=O)[O-])cc1,C=C[C](CN)Cc1ccc([N+](=O)[O-])cc1 + [H],84.8
2-oxopropyl,C=CC(CN)CCC(C)=O,C=C[C](CN)CCC(C)=O + [H],85.1

substituent,molecule,product,bond dissociation enthalpy (kcal/mol)
amino,NCC#CCC(F)(F)F,[C]#CCN + [CH2]C(F)(F)F,125.1
methoxy,COCC#CCC(F)(F)F,[C]#CCOC + [CH2]C(F)(F)F,125.5
hydroxy,OCC#CCC(F)(F)F,[C]#CCO + [CH2]C(F)(F)F,125.6
ethyl,CCCC#CCC(F)(F)F,[C]#CCCC + [CH2]C(F)(F)F,125.6
tert-butyl,CC(C)(C)CC#CCC(F)(F)F,[C]#CCC(C)(C)C + [CH2]C(F)(F)F,125.9
chloro,FC(F)(F)CC#CCCl,[CH2]C(F)(F)F + [C]#CCCl,126.1
benzyl,FC(F)(F)CC#CCCc1ccccc1,[CH2]C(F)(F)F + [C]#CCCc1ccccc1,126.2
carbamoyl,NC(=O)CC#CCC(F)(F)F,[C]#CCC(N)=O + [CH2]C(F)(F)F,126.2
carboxy,O=C(O)CC#CCC(F)(F)F,[C]#CCC(=O)O + [CH2]C(F)(F)F,126.3
cyano,N#CCC#CCC(F)(F)F,[C]#CCC#N + [CH2]C(F)(F)F,126.4
methylsulfonyl,CS(=O)(=O)CC#CCC(F)(F)F,[C]#CCS(C)(=O)=O + [CH2]C(F)(F)F,127.0
nitro,O=[N+]([O-])CC#CCC(F)(F)F,[C]#CC[N+](=O)[O-] + [CH2]C(F)(F)F,127.2

Deprotonation enthalpy

substituent,molecule,product,deprotonation enthalpy (kcal/mol)
cyanomethyl,N#CCC(O)C(=O)C[N+](=O)[O-],N#CCC(O)C(=O)[CH-][N+](=O)[O-],313.1
ethynyl,C#CC(O)C(=O)C[N+](=O)[O-],C#CC(O)C(=O)[CH-][N+](=O)[O-],320.0
2-hydroxyethyl,O=C(C[N+](=O)[O-])C(O)CCO,O=C([CH-][N+](=O)[O-])C(O)CCO,321.2
H,O=C(CO)C[N+](=O)[O-],O=C([CH-][N+](=O)[O-])CO,321.6
cyclobutyl,O=C(C[N+](=O)[O-])C(O)C1CCC1,O=C([CH-][N+](=O)[O-])C(O)C1CCC1,322.1
4-methoxyphenyl,COc1ccc(C(O)C(=O)C[N+](=O)[O-])cc1,COc1ccc(C(O)C(=O)[CH-][N+](=O)[O-])cc1,322.7
isopropenyl,C=C(C)C(O)C(=O)C[N+](=O)[O-],C=C(C)C(O)C(=O)[CH-][N+](=O)[O-],323.3